**Calculated conformers (gas phase, atoms numbered as in the SMILES, hydrogens last, from a machine-learned potential, ±0.1 kcal/mol)**

CC(=O)c1ccnc(/C=N\O)n1

| conformer | shape | ΔE (kcal/mol) |
| --- | --- | --- |
| 1 | C1-C2-C4-C5 -180°; N7-C8-C9-N10 0°; C9-N10-O11-H19 0°; hydrogen bond O11-H···N7 1.77 Å | 0.00 |
| 2 | C1-C2-C4-C5 180°; N7-C8-C9-N10 -180°; C9-N10-O11-H19 0°; hydrogen bond O11-H···N12 1.76 Å | 0.33 |
| 3 | C1-C2-C4-C5 -180°; N7-C8-C9-N10 180°; C9-N10-O11-H19 180° | 3.69 |
| 4 | C1-C2-C4-C5 -180°; N7-C8-C9-N10 0°; C9-N10-O11-H19 -180° | 4.44 |
| 5 | C1-C2-C4-C5 0°; N7-C8-C9-N10 180°; C9-N10-O11-H19 0°; hydrogen bond O11-H···N12 1.76 Å | 4.46 |

CC(=O)c1ccnc(/N=N/c2nnns2)n1

| conformer | shape | ΔE (kcal/mol) |
| --- | --- | --- |
| 1 | C1-C2-C4-C5 180°; N7-C8-N9-N10 40°; N9-N10-C11-N12 -178° | 0.00 |
| 2 | C1-C2-C4-C5 179°; N7-C8-N9-N10 141°; N9-N10-C11-N12 -47° | 3.23 |
| 3 | C1-C2-C4-C5 -180°; N7-C8-N9-N10 43°; N9-N10-C11-N12 -44° | 3.32 |

CC(=O)c1ccnc(/N=N\c2nnns2)n1

| conformer | shape | ΔE (kcal/mol) |
| --- | --- | --- |
| 1 | C1-C2-C4-C5 -179°; N7-C8-N9-N10 55°; N9-N10-C11-N12 56° | 0.00 |
| 2 | C1-C2-C4-C5 -175°; N7-C8-N9-N10 135°; N9-N10-C11-N12 -58° | 0.05 |

CC(=O)c1ccnc(O[Si](C)(C)C)n1

| conformer | shape | ΔE (kcal/mol) |
| --- | --- | --- |
| 1 | C1-C2-C4-C5 180°; N7-C8-O9-Si10 0°; C8-O9-Si10-C11 62° | 0.00 |
| 2 | C1-C2-C4-C5 -180°; N7-C8-O9-Si10 -180°; C8-O9-Si10-C11 180° | 0.25 |
| 3 | C1-C2-C4-C5 0°; N7-C8-O9-Si10 180°; C8-O9-Si10-C11 -180° | 4.06 |

CC(=O)c1ccnc([P@@](C)CC(=O)Nc2nnno2)c1/C=N/O

| conformer | shape | ΔE (kcal/mol) |
| --- | --- | --- |
| 1 | C1-C2-C4-C5 115°; N7-C8-P9-C10 -98°; C8-P9-C11-C12 -82°; P9-C11-C12-O13 -97°; C11-C12-N14-C15 -175°; hydrogen bond N14-H···N7 1.85 Å | 0.00 |
| 2 | C1-C2-C4-C5 113°; N7-C8-P9-C10 -8°; C8-P9-C11-C12 74°; P9-C11-C12-O13 76°; C11-C12-N14-C15 0° | 1.97 |
| 3 | C1-C2-C4-C5 137°; N7-C8-P9-C10 -89°; C8-P9-C11-C12 -87°; P9-C11-C12-O13 -98°; C11-C12-N14-C15 -177°; hydrogen bond N14-H···N7 1.85 Å | 2.79 |
| 4 | C1-C2-C4-C5 119°; N7-C8-P9-C10 3°; C8-P9-C11-C12 -167°; P9-C11-C12-O13 100°; C11-C12-N14-C15 -4° | 3.87 |

CC(=O)c1ccncc1/C=N/O

| conformer | shape | ΔE (kcal/mol) |
| --- | --- | --- |
| 1 | C1-C2-C4-C5 -23°; C8-C9-C10-N11 -25°; C10-N11-O12-H20 177° | 0.00 |
| 2 | C1-C2-C4-C5 -25°; C8-C9-C10-N11 16°; C10-N11-O12-H20 -179° | 0.39 |
| 3 | C1-C2-C4-C5 113°; C8-C9-C10-N11 163°; C10-N11-O12-H20 176° | 0.56 |
| 4 | C1-C2-C4-C5 142°; C8-C9-C10-N11 -32°; C10-N11-O12-H20 179° | 1.57 |